# Vibrations (computed, gas phase, harmonic)

## O=[N+]([O-])[C@H]1CCC[C@@H](C2CC2)N1, C8H14N2O2

Frequencies (harmonic, cm-1): 30, 68, 114, 120, 154, 232, 260, 290, 334, 393, 425, 476, 478, 506, 552, 651, 772, 787, 827, 842, 863, 870, 888, 916, 938, 941, 978, 1001, 1023, 1051, 1076, 1079, 1122, 1138, 1162, 1164, 1199, 1207, 1209, 1222, 1257, 1293, 1314, 1329, 1341, 1369, 1375, 1384, 1408, 1414, 1442, 1474, 1477, 1489, 1494, 1504, 1520, 1613, 2904, 2957, 3026, 3040, 3070, 3092, 3097, 3133, 3140, 3146, 3168, 3229, 3242, 3522
Zero-point energy: 590 kJ/mol
Entropy at 298.15 K (vibrations below 60 cm^-1 counted as 60): 434.4 J/(mol K)
Rotational constants (GHz): 1.626, 0.595, 0.455

## C=C[C@H]1CCCSC1, C7H12S

Frequencies (harmonic, cm-1): 77, 116, 187, 262, 272, 339, 355, 383, 477, 510, 660, 691, 785, 806, 840, 874, 926, 938, 956, 991, 1020, 1064, 1082, 1102, 1122, 1141, 1219, 1243, 1263, 1291, 1315, 1322, 1327, 1361, 1384, 1392, 1462, 1467, 1471, 1485, 1497, 1690, 3008, 3025, 3029, 3035, 3040, 3074, 3081, 3103, 3107, 3129, 3144, 3235
Zero-point energy: 462 kJ/mol
Entropy at 298.15 K (vibrations below 60 cm^-1 counted as 60): 374.2 J/(mol K)
Rotational constants (GHz): 3.169, 1.139, 0.909

## C=C([SiH3])/C=C/CCl, C5H9ClSi

Frequencies (harmonic, cm-1): 48, 78, 134, 142, 174, 263, 295, 381, 398, 506, 635, 664, 688, 728, 746, 854, 918, 943, 951, 957, 973, 987, 1014, 1110, 1180, 1278, 1290, 1327, 1334, 1445, 1490, 1623, 1691, 2249, 2254, 2265, 3088, 3122, 3123, 3147, 3162, 3220
Zero-point energy: 316 kJ/mol
Entropy at 298.15 K (vibrations below 60 cm^-1 counted as 60): 398.7 J/(mol K)
Rotational constants (GHz): 3.643, 0.677, 0.605

## OCC[C@H]1CC[C@H]2NCC[C@H]12, C9H17NO

Frequencies (harmonic, cm-1): 40, 58, 64, 147, 172, 194, 250, 273, 304, 390, 443, 499, 510, 577, 606, 634, 778, 811, 831, 878, 911, 917, 934, 939, 959, 995, 1024, 1034, 1066, 1075, 1101, 1120, 1146, 1156, 1174, 1179, 1189, 1218, 1241, 1254, 1259, 1269, 1291, 1296, 1309, 1315, 1326, 1335, 1360, 1379, 1395, 1421, 1424, 1436, 1455, 1479, 1494, 1502, 1515, 1528, 1532, 2907, 2995, 3008, 3019, 3022, 3044, 3047, 3053, 3058, 3059, 3074, 3075, 3092, 3112, 3113, 3540, 3861
Zero-point energy: 673 kJ/mol
Entropy at 298.15 K (vibrations below 60 cm^-1 counted as 60): 434.0 J/(mol K)
Rotational constants (GHz): 1.667, 0.824, 0.602

## OCC[C@H]1CC[C@@H]2NCC[C@@H]12, C9H17NO

Frequencies (harmonic, cm-1): 54, 79, 84, 136, 157, 210, 241, 273, 352, 398, 423, 492, 538, 579, 613, 694, 782, 805, 823, 866, 886, 910, 915, 929, 969, 982, 1015, 1023, 1035, 1068, 1099, 1110, 1144, 1152, 1162, 1184, 1198, 1216, 1224, 1236, 1262, 1286, 1298, 1306, 1316, 1331, 1346, 1358, 1378, 1384, 1398, 1414, 1421, 1424, 1436, 1480, 1494, 1504, 1512, 1518, 1532, 2912, 3005, 3012, 3024, 3030, 3042, 3049, 3053, 3054, 3072, 3079, 3099, 3101, 3111, 3112, 3553, 3840
Zero-point energy: 674 kJ/mol
Entropy at 298.15 K (vibrations below 60 cm^-1 counted as 60): 429.6 J/(mol K)
Rotational constants (GHz): 2.155, 0.662, 0.555

## CO[C@H](O)C[SiH3], C3H10O2Si

Frequencies (harmonic, cm-1): 80, 103, 155, 161, 205, 292, 327, 387, 489, 544, 579, 643, 776, 816, 944, 949, 964, 975, 1046, 1089, 1138, 1168, 1187, 1207, 1251, 1328, 1397, 1441, 1453, 1480, 1499, 1522, 2243, 2246, 2276, 3018, 3024, 3038, 3097, 3104, 3152, 3814
Zero-point energy: 339 kJ/mol
Entropy at 298.15 K (vibrations below 60 cm^-1 counted as 60): 374.2 J/(mol K)
Rotational constants (GHz): 4.428, 1.762, 1.345